## Effects of one substituent, computed (gas phase, 298.15 K, ±2 kJ/mol)

### Addition of methanol to the carbonyl group with CO

substituent	molecule	product	reaction enthalpy (kJ/mol)
methoxymethyl	C=CCC(=O)COC	C=CCC(O)(COC)OC	-47
propargyl	C#CCC(=O)CC=C	C#CCC(O)(CC=C)OC	-43
benzyl	C=CCC(=O)Cc1ccccc1	C=CCC(O)(Cc1ccccc1)OC	-44
H	C=CCC=O	C=CCC(O)OC	-58
ethyl	C=CCC(=O)CC	C=CCC(O)(CC)OC	-42
2-hydroxyethyl	C=CCC(=O)CCO	C=CCC(O)(CCO)OC	-41
ethynyl	C#CC(=O)CC=C	C#CC(O)(CC=C)OC	-43

### Bond dissociation enthalpy

substituent	molecule	product	bond dissociation enthalpy (kJ/mol)
H	C#CCCOC(C)=O	C#C[CH2] + [CH2]OC(C)=O	327
aminomethyl	C#CCC(CN)OC(C)=O	C#C[CH2] + CC(=O)O[CH]CN	333
methyl	C#CCC(C)OC(C)=O	C#C[CH2] + C[CH]OC(C)=O	327
4-chlorophenyl	C#CCC(OC(C)=O)c1ccc(Cl)cc1	C#C[CH2] + CC(=O)O[CH]c1ccc(Cl)cc1	275
silyl	C#CCC([SiH3])OC(C)=O	C#C[CH2] + CC(=O)O[CH][SiH3]	297
fluoro	C#CCC(F)OC(C)=O	C#C[CH2] + CC(=O)O[CH]F	349

substituent	molecule	product	bond dissociation enthalpy (kJ/mol)
vinyl	C=Cc1cccc(C(N)=O)c1	C=Cc1[c]c(C(N)=O)ccc1 + [H]	462
acetoxy	CC(=O)Oc1cccc(C(N)=O)c1	CC(=O)Oc1[c]c(C(N)=O)ccc1 + [H]	464
fluoro	NC(=O)c1cccc(F)c1	NC(=O)c1[c]c(F)ccc1 + [H]	475
isopropyl	CC(C)c1cccc(C(N)=O)c1	CC(C)c1[c]c(C(N)=O)ccc1 + [H]	462
formyl	NC(=O)c1cccc(C=O)c1	NC(=O)c1[c]c(C=O)ccc1 + [H]	469
benzyl	NC(=O)c1cccc(Cc2ccccc2)c1	NC(=O)c1[c]c(Cc2ccccc2)ccc1 + [H]	465
cyclopropyl	NC(=O)c1cccc(C2CC2)c1	NC(=O)c1[c]c(C2CC2)ccc1 + [H]	463
carbamoyl	NC(=O)c1cccc(C(N)=O)c1	NC(=O)c1[c]c(C(N)=O)ccc1 + [H]	462
trifluoromethyl	NC(=O)c1cccc(C(F)(F)F)c1	NC(=O)c1[c]c(C(F)(F)F)ccc1 + [H]	470
methylthio	CSc1cccc(C(N)=O)c1	CSc1[c]c(C(N)=O)ccc1 + [H]	465
methoxy	COc1cccc(C(N)=O)c1	COc1[c]c(C(N)=O)ccc1 + [H]	468
amino	NC(=O)c1cccc(N)c1	NC(=O)c1[c]c(N)ccc1 + [H]	470
acetamido	CC(=O)Nc1cccc(C(N)=O)c1	CC(=O)Nc1[c]c(C(N)=O)ccc1 + [H]	461
mercapto	NC(=O)c1cccc(S)c1	NC(=O)c1[c]c(S)ccc1 + [H]	465
phenyl	NC(=O)c1cccc(-c2ccccc2)c1	NC(=O)c1[c]c(-c2ccccc2)ccc1 + [H]	463
carboxy	NC(=O)c1cccc(C(=O)O)c1	NC(=O)c1[c]c(C(=O)O)ccc1 + [H]	469
chloro	NC(=O)c1cccc(Cl)c1	NC(=O)c1[c]c(Cl)ccc1 + [H]	471
methyl	Cc1cccc(C(N)=O)c1	Cc1[c]c(C(N)=O)ccc1 + [H]	463
hydroxymethyl	NC(=O)c1cccc(CO)c1	NC(=O)c1[c]c(CO)ccc1 + [H]	466
aminomethyl	NCc1cccc(C(N)=O)c1	NCc1[c]c(C(N)=O)ccc1 + [H]	465
ethynyl	C#Cc1cccc(C(N)=O)c1	C#Cc1[c]c(C(N)=O)ccc1 + [H]	469
methylsulfonyl	CS(=O)(=O)c1cccc(C(N)=O)c1	CS(=O)(=O)c1[c]c(C(N)=O)ccc1 + [H]	472
bromo	NC(=O)c1cccc(Br)c1	NC(=O)c1[c]c(Br)ccc1 + [H]	469
nitro	NC(=O)c1cccc([N+](=O)[O-])c1	NC(=O)c1[c]c([N+](=O)[O-])ccc1 + [H]	475
hydroxy	NC(=O)c1cccc(O)c1	NC(=O)c1[c]c(O)ccc1 + [H]	472
acetyl	CC(=O)c1cccc(C(N)=O)c1	CC(=O)c1[c]c(C(N)=O)ccc1 + [H]	463
cyano	N#Cc1cccc(C(N)=O)c1	N#Cc1[c]c(C(N)=O)ccc1 + [H]	471
H	carbamoylbenzene (NC(=O)c1ccccc1)	NC(=O)c1[c]cccc1 + [H]	463
ethyl	CCc1cccc(C(N)=O)c1	CCc1[c]c(C(N)=O)ccc1 + [H]	463
dimethylamino	CN(C)c1cccc(C(N)=O)c1	CN(C)c1[c]c(C(N)=O)ccc1 + [H]	462
tert-butyl	CC(C)(C)c1cccc(C(N)=O)c1	CC(C)(C)c1[c]c(C(N)=O)ccc1 + [H]	459
methoxycarbonyl	COC(=O)c1cccc(C(N)=O)c1	COC(=O)c1[c]c(C(N)=O)ccc1 + [H]	468